Conformers of F/C=C/OCc1ccc(C(F)(F)F)cc1, computed (gas phase, atoms numbered as in the SMILES, hydrogens last, from a machine-learned potential, ±0.4 kJ/mol)

| conformer | shape | energy above the lowest (kJ/mol) |
| --- | --- | --- |
| 1 | C2-C3-O4-C5 4°; C3-O4-C5-C6 -73°; O4-C5-C6-C7 152°; C8-C9-C10-F11 -92° | 0.00 |
| 2 | C2-C3-O4-C5 0°; C3-O4-C5-C6 -179°; O4-C5-C6-C7 87°; C8-C9-C10-F11 -31° | 0.92 |
| 3 | C2-C3-O4-C5 -141°; C3-O4-C5-C6 -67°; O4-C5-C6-C7 -41°; C8-C9-C10-F11 -88° | 4.08 |
| 4 | C2-C3-O4-C5 -136°; C3-O4-C5-C6 -174°; O4-C5-C6-C7 34°; C8-C9-C10-F11 158° | 5.28 |